Reaction energies (calculated, isolated molecules, 298.15 K, ±0.04 eV)

| reaction | type | reaction enthalpy (eV) | ΔG (eV) | log10 K |
| --- | --- | --- | --- | --- |
| C=CCC(=O)C(=O)C(C)(C)C + C (methane) = C=CC (propene) + CC(=O)C(=O)C(C)(C)C | exchange of groups with methane | 0.063 | -0.032 | 0.5 |
| CC(=O)NCOc1cccc(O)c1 + ClCl (chlorine) = CC(=O)NCOc1cc(O)ccc1Cl + Cl (hydrogen chloride) | chlorination of the aromatic ring | -1.192 | -1.165 | 19.7 |
| COC(=O)c1cccc(NCOC(C)=O)c1 + O[N+](=O)[O-] (nitric acid) = COC(=O)c1ccc([N+](=O)[O-])c(NCOC(C)=O)c1 + O (water) | nitration of the aromatic ring with nitric acid | -1.274 | -1.204 | 20.4 |
| CP(C)c1cc(-c2ccc(N)cc2)on1 + ClCl (chlorine) = CP(CCl)c1cc(-c2ccc(N)cc2)on1 + Cl (hydrogen chloride) | chlorination of a saturated carbon | -1.138 | -1.099 | 18.6 |